Computed bond dissociation enthalpy by substituent (gas phase, 298.15 K, ±2 kJ/mol):

substituent: molecule, product, bond dissociation enthalpy (kJ/mol)
2-thienyl: N#Cc1ccc(CC(C=O)c2cccs2)cc1, N#Cc1ccc(C[C](C=O)c2cccs2)cc1 + [H], 323.4
isopropenyl: C=C(C)C(C=O)Cc1ccc(C#N)cc1, C=C(C)[C](C=O)Cc1ccc(C#N)cc1 + [H], 335.6
chloro: N#Cc1ccc(CC(Cl)C=O)cc1, N#Cc1ccc(C[C](Cl)C=O)cc1 + [H], 356.7
cyclopropyl: N#Cc1ccc(CC(C=O)C2CC2)cc1, N#Cc1ccc(C[C](C=O)C2CC2)cc1 + [H], 358.3
methyl: CC(C=O)Cc1ccc(C#N)cc1, C[C](C=O)Cc1ccc(C#N)cc1 + [H], 359.6
carboxy: N#Cc1ccc(CC(C=O)C(=O)O)cc1, N#Cc1ccc(C[C](C=O)C(=O)O)cc1 + [H], 362.1
H: N#Cc1ccc(CCC=O)cc1, N#Cc1ccc(C[CH]C=O)cc1 + [H], 380.4